**Computed geometry (gas phase, Å, at the energy minimum)**

C[C@H](CCl)CC(C)(C)C, C8H17Cl:

26
C[C@H](CCl)CC(C)(C)C
C -1.038 -0.956 2.118
C 2.053 0.091 -1.177
H -1.517 1.648 -0.098
H -1.444 -0.442 2.990
H -0.956 -0.505 -2.766
H 2.480 -0.889 -1.381
H -0.882 -1.358 -0.524
C 0.128 -0.533 -2.653
H 0.574 0.012 -3.483
H 0.181 1.088 -1.262
H -1.814 -1.614 1.722
H 0.834 1.699 0.945
C -0.055 -0.752 -0.144
C -1.785 0.896 0.644
C -0.585 0.046 1.058
H 1.354 0.366 1.986
H 0.444 -1.577 -2.719
H -2.193 1.419 1.510
H -2.576 0.273 0.224
C 0.539 0.058 -1.311
H -0.205 -1.578 2.448
H 2.366 0.417 -0.191
Cl 2.811 1.228 -2.336
H 0.096 1.477 2.526
C 0.491 0.948 1.658
H 0.696 -1.464 0.215

Rotational constants (GHz): 2.311, 0.659, 0.597

C=CC[C@H](CC)OC(C)=O, C8H14O2:

24
C=CC[C@H](CC)OC(C)=O
H 1.828 2.633 0.562
H 0.240 -1.050 3.096
H 2.354 -0.027 -0.874
H 0.313 -1.103 -1.877
C -0.737 -1.031 2.620
C -1.708 -0.540 -1.491
H 3.423 1.960 0.228
C 1.797 0.902 -0.736
C -2.174 -1.786 -1.416
O -1.534 0.880 1.400
C 2.381 1.705 0.416
H -3.223 -1.983 -1.248
H -1.517 -2.638 -1.524
H -0.924 -2.021 2.206
H -2.392 0.292 -1.363
H 2.336 1.137 1.344
C -0.269 -0.195 -1.705
C 0.334 0.566 -0.531
H -0.166 0.437 -2.592
H -1.505 -0.779 3.341
C -0.748 -0.025 1.508
H -0.242 1.470 -0.335
O 0.252 -0.272 0.640
H 1.881 1.466 -1.667

Rotational constants (GHz): 1.441, 1.122, 0.744